**Calculated enthalpies of homolysis (gas phase, 298.15 K, ±0.5 kcal/mol)**

**ON=C(CCc1ccccc1)C(F)F**

bond	radicals formed	enthalpy of homolysis (kcal/mol)
C-H	ON=C(CCc1cc[c]cc1)C(F)F + hydrogen atom ([H])	112.9
C-H	ON=C(CCc1[c]cccc1)C(F)F + hydrogen atom ([H])	112.7
C-H	ON=C(CCc1c[c]ccc1)C(F)F + hydrogen atom ([H])	112.5
C-F	ON=C([CH]F)CCc1ccccc1 + fluorine atom ([F])	107.4
C-C	[CH2]CC(=NO)C(F)F + phenyl radical ([c]1ccccc1)	103.7
C-C	ON=[C]C(F)F + [CH2]Cc1ccccc1	101.8
C-C	ON=[C]CCc1ccccc1 + F[CH]F	98.4
C-H	ON=C(CCc1ccccc1)[C](F)F + hydrogen atom ([H])	93.7
C-H	ON=C(C[CH]c1ccccc1)C(F)F + hydrogen atom ([H])	89.1
C-H	ON=C([CH]Cc1ccccc1)C(F)F + hydrogen atom ([H])	89.0
O-H	[O]N=C(CCc1ccccc1)C(F)F + hydrogen atom ([H])	85.1
C-C	[CH2]C(=NO)C(F)F + benzyl radical ([CH2]c1ccccc1)	65.9
N-O	hydroxyl radical ([OH]) + [N]=C(CCc1ccccc1)C(F)F	64.3

**C=CCCC(C=C)c1cccs1**

bond	radicals formed	enthalpy of homolysis (kcal/mol)
C-H	C=CCCC(C=C)c1cc[c]s1 + hydrogen atom ([H])	117.4
C-H	C=CCCC(C=C)c1[c]ccs1 + hydrogen atom ([H])	115.5
C-H	C=CCCC(C=C)c1c[c]cs1 + hydrogen atom ([H])	115.3
C-H	[CH]=CC(CCC=C)c1cccs1 + hydrogen atom ([H])	111.5
C-H	[CH]=CCCC(C=C)c1cccs1 + hydrogen atom ([H])	111.4
C-H	C=[C]C(CCC=C)c1cccs1 + hydrogen atom ([H])	107.8
C-H	C=[C]CCC(C=C)c1cccs1 + hydrogen atom ([H])	107.6
C-C	vinyl radical ([CH]=C) + [CH2]CC(C=C)c1cccs1	101.2
C-H	C=CC[CH]C(C=C)c1cccs1 + hydrogen atom ([H])	99.9
C-C	C=C[CH]CCC=C + [c]1cccs1	94.0
C-H	C=C[CH]CC(C=C)c1cccs1 + hydrogen atom ([H])	86.8
C-C	C=CCC[CH]c1cccs1 + vinyl radical ([CH]=C)	85.4
C-H	C=CCC[C](C=C)c1cccs1 + hydrogen atom ([H])	78.6
C-C	allyl radical ([CH2]C=C) + [CH2]C(C=C)c1cccs1	76.5
C-C	[CH2]CC=C + C=C[CH]c1cccs1	67.9

**NC1CN(B(O)O)C2OCCC12C=O**

bond	radicals formed	enthalpy of homolysis (kcal/mol)
B-O	NC1CN([B]O)C2OCCC12C=O + hydroxyl radical ([OH])	148.6
B-N	NC1C[N]C2OCCC12C=O + O[B]O	123.5
O-H	NC1CN(B([O])O)C2OCCC12C=O + hydrogen atom ([H])	120.5
N-H	[NH]C1CN(B(O)O)C2OCCC12C=O + hydrogen atom ([H])	102.1
C-H	NC1CN(B(O)O)C2OC[CH]C12C=O + hydrogen atom ([H])	100.7
C-H	NC1CN(B(O)O)C2O[CH]CC12C=O + hydrogen atom ([H])	95.7
C-H	NC1CN(B(O)O)[C]2OCCC21C=O + hydrogen atom ([H])	92.7
C-H	NC1[CH]N(B(O)O)C2OCCC12C=O + hydrogen atom ([H])	92.6
C-H	N[C]1CN(B(O)O)C2OCCC12C=O + hydrogen atom ([H])	91.3
C-H	NC1CN(B(O)O)C2OCCC12[C]=O + hydrogen atom ([H])	90.0
C-C	NC1CN(B(O)O)C2OCC[C]12 + formyl radical ([CH]=O)	85.5
C-N	amino radical ([NH2]) + O=CC12[CH]CN(B(O)O)C1OCC2	85.5

**C=Cc1sc(NC)c(S(=O)(=O)Nc2cccnc2)c1OC**

bond	radicals formed	enthalpy of homolysis (kcal/mol)
C-C	vinyl radical ([CH]=C) + CNc1s[c]c(OC)c1S(=O)(=O)Nc1cccnc1	117.1
C-H	C=Cc1sc(NC)c(S(=O)(=O)Nc2[c]ccnc2)c1OC + hydrogen atom ([H])	113.7
C-H	C=Cc1sc(NC)c(S(=O)(=O)Nc2c[c]cnc2)c1OC + hydrogen atom ([H])	113.0
C-H	[CH]=Cc1sc(NC)c(S(=O)(=O)Nc2cccnc2)c1OC + hydrogen atom ([H])	112.9
C-N	C=Cc1s[c]c(S(=O)(=O)Nc2cccnc2)c1OC + C[NH]	112.1
C-H	C=Cc1sc(NC)c(S(=O)(=O)Nc2[c]nccc2)c1OC + hydrogen atom ([H])	108.1
C-H	C=Cc1sc(NC)c(S(=O)(=O)Nc2cc[c]nc2)c1OC + hydrogen atom ([H])	107.8
C-O	C=Cc1[c]c(S(=O)(=O)Nc2cccnc2)c(NC)s1 + methoxy radical (C[O])	103.5
C-H	C=[C]c1sc(NC)c(S(=O)(=O)Nc2cccnc2)c1OC + hydrogen atom ([H])	102.8
C-N	C=Cc1sc(NC)c(S([NH])(=O)=O)c1OC + [c]1cccnc1	101.4
C-H	[CH2]Oc1c(C=C)sc(NC)c1S(=O)(=O)Nc1cccnc1 + hydrogen atom ([H])	99.2
C-S	C=Cc1sc(NC)[c]c1OC + O=[S](=O)Nc1cccnc1	95.9
N-H	C=Cc1sc(NC)c(S(=O)(=O)[N]c2cccnc2)c1OC + hydrogen atom ([H])	93.8
C-H	[CH2]Nc1sc(C=C)c(OC)c1S(=O)(=O)Nc1cccnc1 + hydrogen atom ([H])	91.4
N-H	C=Cc1sc([N]C)c(S(=O)(=O)Nc2cccnc2)c1OC + hydrogen atom ([H])	86.5
C-N	C=Cc1sc([NH])c(S(=O)(=O)Nc2cccnc2)c1OC + methyl radical ([CH3])	68.3
N-S	C=Cc1sc(NC)c([S](=O)=O)c1OC + [NH]c1cccnc1	64.2
C-O	C=Cc1sc(NC)c(S(=O)(=O)Nc2cccnc2)c1[O] + methyl radical ([CH3])	47.7

**CC(=O)OCC(O)CCl**

bond	radicals formed	enthalpy of homolysis (kcal/mol)
O-H	CC(=O)OCC([O])CCl + hydrogen atom ([H])	109.5
C-O	acetyl radical (C[C]=O) + [O]CC(O)CCl	100.4
C-H	CC(=O)O[CH]C(O)CCl + hydrogen atom ([H])	100.0
C-H	CC(=O)OCC(O)[CH]Cl + hydrogen atom ([H])	99.1
C-H	[CH2]C(=O)OCC(O)CCl + hydrogen atom ([H])	98.6
C-O	CC(=O)OC[CH]CCl + hydroxyl radical ([OH])	96.4
C-C	methyl radical ([CH3]) + O=[C]OCC(O)CCl	95.8
C-H	CC(=O)OC[C](O)CCl + hydrogen atom ([H])	90.1
C-O	CC([O])=O + [CH2]C(O)CCl	89.6
C-Cl	[CH2]C(O)COC(C)=O + chlorine atom ([Cl])	85.9
C-C	[CH2]OC(C)=O + O[CH]CCl	85.7
C-C	CC(=O)OC[CH]O + [CH2]Cl	82.1

**CC=COCc1ccc(F)cc1**

bond	radicals formed	enthalpy of homolysis (kcal/mol)
C-F	CC=COCc1cc[c]cc1 + fluorine atom ([F])	126.6
C-H	CC=COCc1c[c]c(F)cc1 + hydrogen atom ([H])	115.0
C-H	CC=COCc1[c]cc(F)cc1 + hydrogen atom ([H])	113.1
C-H	C[C]=COCc1ccc(F)cc1 + hydrogen atom ([H])	109.1
C-H	CC=[C]OCc1ccc(F)cc1 + hydrogen atom ([H])	108.1
C-C	methyl radical ([CH3]) + [CH]=COCc1ccc(F)cc1	101.6
C-C	[CH2]OC=CC + Fc1cc[c]cc1	100.5
C-O	[CH]=CC + [O]Cc1ccc(F)cc1	99.7
C-H	[CH2]C=COCc1ccc(F)cc1 + hydrogen atom ([H])	86.4
C-H	CC=CO[CH]c1ccc(F)cc1 + hydrogen atom ([H])	85.1
C-O	CC=C[O] + [CH2]c1ccc(F)cc1	48.3

**NC(=O)c1ccc(N)cc1**

bond	radicals formed	enthalpy of homolysis (kcal/mol)
C-H	NC(=O)c1c[c]c(N)cc1 + hydrogen atom ([H])	113.4
C-H	NC(=O)c1[c]cc(N)cc1 + hydrogen atom ([H])	110.6
N-H	[NH]C(=O)c1ccc(N)cc1 + hydrogen atom ([H])	109.5
C-N	NC(=O)c1cc[c]cc1 + amino radical ([NH2])	105.4
C-C	N[C]=O + Nc1cc[c]cc1	102.6
C-N	amino radical ([NH2]) + Nc1ccc([C]=O)cc1	96.9
N-H	[NH]c1ccc(C(N)=O)cc1 + hydrogen atom ([H])	91.9